Vibrations (computed, gas phase, harmonic)

C[P@@](C/C=C\Cl)[C@](C)(COCN)c1cccc(Cl)c1CN, C15H23Cl2N2OP

Frequencies (harmonic, cm-1): 22, 32, 50, 54, 66, 86, 99, 122, 138, 160, 165, 180, 184, 188, 193, 200, 217, 250, 256, 265, 280, 295, 303, 314, 337, 351, 376, 390, 411, 451, 453, 487, 494, 525, 554, 564, 565, 611, 626, 660, 678, 707, 756, 760, 787, 794, 812, 824, 833, 841, 888, 895, 906, 919, 938, 940, 949, 954, 992, 1017, 1018, 1030, 1048, 1076, 1103, 1108, 1122, 1148, 1154, 1155, 1170, 1184, 1212, 1220, 1235, 1262, 1262, 1290, 1298, 1325, 1328, 1353, 1361, 1398, 1405, 1410, 1422, 1434, 1462, 1466, 1473, 1476, 1491, 1506, 1509, 1511, 1516, 1538, 1606, 1635, 1661, 1672, 1693, 3027, 3038, 3047, 3052, 3059, 3068, 3113, 3116, 3122, 3123, 3127, 3130, 3131, 3164, 3183, 3189, 3203, 3219, 3229, 3471, 3487, 3568, 3593
Zero-point energy: 959.2 kJ/mol
Entropy at 298.15 K (vibrations below 60 cm^-1 counted as 60): 666.4 J/(mol K)
Rotational constants (GHz): 0.454, 0.126, 0.117

CC(=O)Oc1nc(Br)cs1, C5H4BrNO2S

Frequencies (harmonic, cm-1): 30, 58, 92, 97, 182, 213, 296, 302, 337, 431, 539, 562, 586, 641, 686, 740, 788, 846, 886, 916, 1025, 1072, 1108, 1208, 1243, 1296, 1410, 1480, 1486, 1488, 1541, 1851, 3070, 3146, 3189, 3273
Zero-point energy: 227.9 kJ/mol
Entropy at 298.15 K (vibrations below 60 cm^-1 counted as 60): 429.1 J/(mol K)
Rotational constants (GHz): 1.847, 0.387, 0.341

O=C(c1c[nH]cn1)c1ccn[nH]1, C7H6N4O

Frequencies (harmonic, cm-1): 61, 87, 146, 174, 225, 236, 352, 414, 570, 591, 612, 647, 658, 680, 762, 783, 816, 836, 856, 866, 906, 937, 949, 988, 1052, 1067, 1099, 1138, 1144, 1238, 1256, 1301, 1320, 1353, 1380, 1454, 1464, 1479, 1536, 1580, 1598, 1705, 3259, 3270, 3285, 3297, 3579, 3674
Zero-point energy: 351.0 kJ/mol
Entropy at 298.15 K (vibrations below 60 cm^-1 counted as 60): 399.0 J/(mol K)
Rotational constants (GHz): 2.364, 0.636, 0.501